# Calculated bond dissociation enthalpies (isolated molecules, 298.15 K, ±0.4 kcal/mol)

## [SiH3]CC=CS

bond: radicals formed, bond dissociation enthalpy (kcal/mol)
C-H: [SiH3]C[C]=CS + [H], 108.2
C-H: [SiH3]CC=[C]S + [H], 105.2
C-C: [CH2][SiH3] + [CH]=CS, 99.9
Si-H: [SiH2]CC=CS + [H], 92.8
C-S: [CH]=CC[SiH3] + [SH], 87.7
C-H: [SiH3][CH]C=CS + [H], 83.2
S-H: [SiH3]CC=C[S] + [H], 78.5
C-Si: [SiH3] + [CH2]C=CS, 70.3

## OB(O)C=CCl

B-O: [OH] + O[B]C=CCl, 148.7
C-B: O[B]O + [CH]=CCl, 118.8
O-H: [O]B(O)C=CCl + [H], 116.4
C-H: OB(O)[C]=CCl + [H], 107.3
C-H: OB(O)C=[C]Cl + [H], 107.2
C-Cl: [CH]=CB(O)O + [Cl], 94.6

## C#CC=CC

C-C: [C]#C + [CH]=CC, 139.0
C-H: [C]#CC=CC + [H], 129.8
C-H: C#CC=[C]C + [H], 109.7
C-C: [CH]=CC#C + [CH3], 104.5
C-H: C#C[C]=CC + [H], 102.5
C-H: C#CC=C[CH2] + [H], 83.8

## C#CC=CCC(=O)OC

C-C: [C]#C + [CH]=CCC(=O)OC, 139.1
C-H: [C]#CC=CCC(=O)OC + [H], 130.3
C-H: C#CC=[C]CC(=O)OC + [H], 111.6
C-H: C#C[C]=CCC(=O)OC + [H], 102.8
C-O: C#CC=CC[C]=O + C[O], 100.4
C-C: [CH]=CC#C + [CH2]C(=O)OC, 99.7
C-H: C#CC=CCC(=O)O[CH2] + [H], 99.6
C-O: C#CC=CCC([O])=O + [CH3], 88.2
C-H: C#CC=C[CH]C(=O)OC + [H], 78.8
C-C: C#CC=C[CH2] + CO[C]=O, 74.9